Enthalpies of homolysis (computed, gas phase, 298.15 K, from a machine-learned potential, ±2 kJ/mol)

**CC(C)CNC(=O)C(N)Cl**

| bond | radicals formed | enthalpy of homolysis (kJ/mol) |
| --- | --- | --- |
| C-C | methyl radical, [CH3] + C[CH]CNC(=O)C(N)Cl | 373.2 |
| C-C | isopropyl radical, C[CH]C + [CH2]NC(=O)C(N)Cl | 348.5 |
| C-N | [CH2]C(C)C + [NH]C(=O)C(N)Cl | 414.3 |
| C-N | CC(C)C[NH] + NC(Cl)[C]=O | 421.4 |
| C-C | CC(C)CN[C]=O + N[CH]Cl | 349.8 |
| C-N | CC(C)CNC(=O)[CH]Cl + amino radical, [NH2] | 352.1 |
| C-Cl | CC(C)CNC(=O)[CH]N + chlorine atom, [Cl] | 312.0 |
| C-H | [CH2]C(C)CNC(=O)C(N)Cl + hydrogen atom, [H] | 425.6 |
| C-H | C[C](C)CNC(=O)C(N)Cl + hydrogen atom, [H] | 407.9 |
| C-H | CC(C)[CH]NC(=O)C(N)Cl + hydrogen atom, [H] | 396.2 |
| N-H | CC(C)C[N]C(=O)C(N)Cl + hydrogen atom, [H] | 454.0 |
| C-H | CC(C)CNC(=O)[C](N)Cl + hydrogen atom, [H] | 356.4 |
| N-H | CC(C)CNC(=O)C([NH])Cl + hydrogen atom, [H] | 437.0 |

**COC(=O)C=C[N+](=O)[O-]**

| bond | radicals formed | enthalpy of homolysis (kJ/mol) |
| --- | --- | --- |
| C-O | methyl radical, [CH3] + [O]C(=O)C=C[N+](=O)[O-] | 379.3 |
| C-O | methoxy radical, C[O] + O=[C]C=C[N+](=O)[O-] | 388.5 |
| C-C | CO[C]=O + [CH]=C[N+](=O)[O-] | 440.6 |
| C-H | [CH2]OC(=O)C=C[N+](=O)[O-] + hydrogen atom, [H] | 416.6 |
| C-H | COC(=O)[C]=C[N+](=O)[O-] + hydrogen atom, [H] | 479.1 |
| C-H | COC(=O)C=[C][N+](=O)[O-] + hydrogen atom, [H] | 495.6 |
| C-N | [CH]=CC(=O)OC + O=[N+][O-] | 291.1 |

**NC(=O)c1ccc(CO)cn1**

| bond | radicals formed | enthalpy of homolysis (kJ/mol) |
| --- | --- | --- |
| C-N | amino radical, [NH2] + O=[C]c1ccc(CO)cn1 | 439.1 |
| C-C | N[C]=O + OCc1cc[c]nc1 | 418.6 |
| C-C | NC(=O)c1cc[c]cn1 + [CH2]O | 418.6 |
| C-O | [CH2]c1ccc(C(N)=O)nc1 + hydroxyl radical, [OH] | 337.3 |
| N-H | [NH]C(=O)c1ccc(CO)cn1 + hydrogen atom, [H] | 486.5 |
| C-H | NC(=O)c1[c]cc(CO)cn1 + hydrogen atom, [H] | 483.2 |
| C-H | NC(=O)c1c[c]c(CO)cn1 + hydrogen atom, [H] | 470.8 |
| C-H | NC(=O)c1ccc([CH]O)cn1 + hydrogen atom, [H] | 342.5 |
| O-H | NC(=O)c1ccc(C[O])cn1 + hydrogen atom, [H] | 441.6 |
| C-H | NC(=O)c1ccc(CO)[c]n1 + hydrogen atom, [H] | 450.8 |